**Vibrations (calculated, isolated molecules, harmonic)**

CN(/C=C/C(=O)O)C[Si](C)(C)C, C8H17NO2Si

Harmonic vibrations (cm^-1): 23, 49, 59, 98, 124, 134, 150, 161, 166, 179, 193, 204, 212, 219, 223, 280, 324, 362, 402, 473, 569, 582, 602, 645, 674, 678, 682, 707, 712, 746, 778, 801, 818, 866, 871, 880, 898, 1001, 1005, 1105, 1146, 1156, 1172, 1261, 1276, 1288, 1292, 1299, 1308, 1351, 1391, 1454, 1456, 1458, 1460, 1466, 1470, 1472, 1477, 1486, 1496, 1537, 1676, 1769, 3011, 3015, 3025, 3027, 3028, 3066, 3087, 3107, 3108, 3110, 3110, 3111, 3120, 3144, 3178, 3238, 3783
Zero-point energy: 152.3 kcal/mol
Entropy at 298.15 K (vibrations below 60 cm^-1 counted as 60): 534.7 J/(mol K)
Rotational constants (GHz): 1.214, 0.420, 0.354

CN(/C=C\C(=O)O)C[Si](C)(C)C, C8H17NO2Si

Harmonic vibrations (cm^-1): 36, 62, 71, 89, 100, 130, 146, 153, 159, 161, 195, 202, 213, 222, 233, 279, 339, 396, 425, 460, 581, 596, 607, 676, 680, 682, 703, 711, 741, 775, 784, 802, 816, 830, 870, 878, 882, 954, 981, 1108, 1140, 1154, 1177, 1253, 1273, 1284, 1285, 1293, 1321, 1339, 1444, 1454, 1458, 1461, 1464, 1465, 1468, 1475, 1482, 1490, 1518, 1545, 1664, 1749, 3006, 3022, 3023, 3028, 3028, 3083, 3102, 3102, 3105, 3106, 3134, 3134, 3137, 3151, 3151, 3215, 3787
Zero-point energy: 152.5 kcal/mol
Entropy at 298.15 K (vibrations below 60 cm^-1 counted as 60): 533.5 J/(mol K)
Rotational constants (GHz): 1.092, 0.593, 0.442

CN(/C=C\C(=O)O)Cc1ccc(Cl)cc1, C11H12ClNO2

Harmonic vibrations (cm^-1): 25, 37, 56, 78, 100, 133, 199, 216, 258, 291, 296, 300, 328, 372, 416, 425, 435, 490, 519, 588, 606, 639, 674, 708, 740, 774, 805, 822, 826, 842, 855, 948, 959, 976, 995, 1017, 1033, 1104, 1120, 1129, 1155, 1158, 1202, 1203, 1216, 1271, 1294, 1304, 1329, 1340, 1379, 1439, 1441, 1463, 1483, 1489, 1496, 1532, 1536, 1622, 1647, 1666, 1755, 3026, 3040, 3075, 3121, 3133, 3138, 3169, 3178, 3211, 3212, 3220, 3782
Zero-point energy: 134.2 kcal/mol
Entropy at 298.15 K (vibrations below 60 cm^-1 counted as 60): 501.7 J/(mol K)
Rotational constants (GHz): 1.075, 0.239, 0.207

CN(/C=C/C(C)(C)C)CCC(=O)O, C10H19NO2

Harmonic vibrations (cm^-1): 27, 30, 42, 71, 118, 131, 137, 226, 243, 267, 286, 292, 304, 316, 318, 346, 380, 404, 435, 477, 512, 529, 540, 556, 626, 682, 779, 816, 827, 855, 941, 950, 956, 959, 970, 976, 998, 1050, 1053, 1058, 1104, 1152, 1164, 1207, 1224, 1243, 1250, 1270, 1313, 1320, 1339, 1375, 1395, 1396, 1399, 1406, 1425, 1427, 1461, 1465, 1485, 1490, 1490, 1492, 1494, 1509, 1510, 1524, 1529, 1707, 1814, 2962, 3020, 3022, 3028, 3047, 3060, 3080, 3095, 3098, 3102, 3105, 3107, 3107, 3110, 3117, 3142, 3153, 3168, 3764
Zero-point energy: 177.5 kcal/mol
Entropy at 298.15 K (vibrations below 60 cm^-1 counted as 60): 512.3 J/(mol K)
Rotational constants (GHz): 1.484, 0.340, 0.324

CN(/C=C/C(C)(C)C)CCO, C9H19NO

Harmonic vibrations (cm^-1): 36, 43, 96, 112, 132, 184, 241, 247, 263, 288, 301, 313, 320, 338, 368, 380, 430, 470, 486, 499, 522, 612, 775, 831, 836, 893, 942, 950, 960, 967, 976, 982, 1050, 1053, 1076, 1097, 1117, 1154, 1203, 1227, 1244, 1252, 1260, 1313, 1338, 1359, 1370, 1378, 1396, 1400, 1409, 1426, 1446, 1459, 1486, 1490, 1491, 1495, 1502, 1509, 1510, 1516, 1526, 1531, 1708, 2978, 2980, 3012, 3021, 3024, 3030, 3092, 3094, 3096, 3100, 3103, 3104, 3106, 3108, 3110, 3141, 3157, 3185, 3762
Zero-point energy: 171.2 kcal/mol
Entropy at 298.15 K (vibrations below 60 cm^-1 counted as 60): 474.2 J/(mol K)
Rotational constants (GHz): 2.263, 0.441, 0.424

CN(/C=C\C(C)(C)C)CCO, C9H19NO

Harmonic vibrations (cm^-1): 47, 51, 77, 123, 154, 172, 218, 229, 257, 275, 289, 305, 334, 353, 376, 384, 415, 444, 484, 540, 596, 696, 734, 789, 846, 902, 911, 946, 953, 964, 978, 984, 1052, 1057, 1065, 1089, 1111, 1152, 1188, 1222, 1238, 1245, 1266, 1270, 1316, 1346, 1376, 1394, 1397, 1403, 1419, 1440, 1446, 1459, 1483, 1489, 1492, 1494, 1499, 1507, 1511, 1516, 1518, 1527, 1707, 2949, 2973, 3009, 3024, 3027, 3033, 3066, 3084, 3087, 3098, 3100, 3103, 3105, 3110, 3112, 3135, 3138, 3140, 3769
Zero-point energy: 170.9 kcal/mol
Entropy at 298.15 K (vibrations below 60 cm^-1 counted as 60): 473.9 J/(mol K)
Rotational constants (GHz): 1.649, 0.662, 0.581